# Conformers (computed, gas phase, atoms numbered as in the SMILES, hydrogens last, from a machine-learned potential, ±0.4 kJ/mol)

## C(=C/Cc1ccccc1)/C=C/C1CC1

conformer	shape	ΔE (kJ/mol)
1	C1-C2-C3-C4 72°; C2-C3-C4-C5 -144°; C2-C1-C10-C11 179°; C10-C11-C12-C13 -145°	0.00
2	C1-C2-C3-C4 107°; C2-C3-C4-C5 -56°; C2-C1-C10-C11 -180°; C10-C11-C12-C13 -90°	0.09
3	C1-C2-C3-C4 114°; C2-C3-C4-C5 -58°; C2-C1-C10-C11 179°; C10-C11-C12-C13 15°	0.28
4	C1-C2-C3-C4 79°; C2-C3-C4-C5 61°; C2-C1-C10-C11 -177°; C10-C11-C12-C13 -55°	5.45

## CCO[C@@H]1CO[C@@H]([C@@](O)(CO)[C@]2(C#N)CCNc3ncoc32)[C@@H]1Br

conformer	shape	ΔE (kJ/mol)
1	C1-C2-O3-C4 179°; C2-O3-C4-C5 -170°; O6-C7-C8-O9 -66°; C7-C8-O9-H34 98°; C7-C8-C10-O11 -80°; hydrogen bond O9-H···O11 2.01 Å; hydrogen bond O11-H···O6 1.96 Å	0.00
2	C1-C2-O3-C4 174°; C2-O3-C4-C5 49°; O6-C7-C8-O9 66°; C7-C8-O9-H34 140°; C7-C8-C10-O11 -150°; hydrogen bond O9-H···O11 1.94 Å; hydrogen bond O11-H···N14 2.25 Å	3.79
3	C1-C2-O3-C4 176°; C2-O3-C4-C5 49°; O6-C7-C8-O9 73°; C7-C8-O9-H34 -173°; C7-C8-C10-O11 51°	9.67
4	C1-C2-O3-C4 -177°; C2-O3-C4-C5 -78°; O6-C7-C8-O9 -52°; C7-C8-O9-H34 47°; C7-C8-C10-O11 61°; hydrogen bond O9-H···O6 2.09 Å	11.55
5	C1-C2-O3-C4 71°; C2-O3-C4-C5 -174°; O6-C7-C8-O9 90°; C7-C8-O9-H34 -176°; C7-C8-C10-O11 -156°	13.77

## CCO[C@@H]1CO[C@@H]([C@](O)(CO)[C@@]2(C#N)CCNc3ncoc32)[C@@H]1Br

conformer	shape	ΔE (kJ/mol)
1	C1-C2-O3-C4 179°; C2-O3-C4-C5 -176°; O6-C7-C8-O9 78°; C7-C8-O9-H34 -98°; C7-C8-C10-O11 84°; hydrogen bond O9-H···O11 1.94 Å; hydrogen bond O11-H···O6 2.00 Å	0.00
2	C1-C2-O3-C4 178°; C2-O3-C4-C5 -173°; O6-C7-C8-O9 -47°; C7-C8-O9-H34 36°; C7-C8-C10-O11 62°; hydrogen bond O9-H···O6 2.06 Å	9.22
3	C1-C2-O3-C4 180°; C2-O3-C4-C5 -175°; O6-C7-C8-O9 -177°; C7-C8-O9-H34 -100°; C7-C8-C10-O11 78°; hydrogen bond O9-H···O11 2.03 Å	14.81
4	C1-C2-O3-C4 180°; C2-O3-C4-C5 -85°; O6-C7-C8-O9 70°; C7-C8-O9-H34 -179°; C7-C8-C10-O11 -39°; hydrogen bond O11-H···O6 2.21 Å	17.03
5	C1-C2-O3-C4 179°; C2-O3-C4-C5 -172°; O6-C7-C8-O9 -49°; C7-C8-O9-H34 42°; C7-C8-C10-O11 -176°; hydrogen bond O9-H···O6 2.15 Å	21.17

## C[C@@H]1CCC=C1P(C)C

conformer	shape	ΔE (kJ/mol)
1	C5-C6-P7-C8 16°	0.00
2	C5-C6-P7-C8 -50°	10.50

## COC(=O)c1cc(C)c(F)c(O[C@@H]2CCCCO2)c1

conformer	shape	ΔE (kJ/mol)
1	C1-O2-C3-O4 0°; O2-C3-C5-C6 0°; C9-C11-O12-C13 47°; C11-O12-C13-C14 167°; O12 on C13 axial	0.00
2	C1-O2-C3-O4 0°; O2-C3-C5-C6 1°; C9-C11-O12-C13 173°; C11-O12-C13-C14 -167°; O12 on C13 equatorial	0.60
3	C1-O2-C3-O4 0°; O2-C3-C5-C6 180°; C9-C11-O12-C13 172°; C11-O12-C13-C14 -166°; O12 on C13 equatorial	1.61
4	C1-O2-C3-O4 0°; O2-C3-C5-C6 0°; C9-C11-O12-C13 39°; C11-O12-C13-C14 168°; O12 on C13 equatorial	9.02
5	C1-O2-C3-O4 0°; O2-C3-C5-C6 -179°; C9-C11-O12-C13 171°; C11-O12-C13-C14 -167°	10.34

## CP(C)[C@@H]1CC[C@@H](NC(=O)[C@@H]2CC[C@H](S(C)(=O)=O)CSC2)NC1

conformer	shape	ΔE (kJ/mol)
1	C1-P2-C4-C5 -169°; C6-C7-N8-C9 71°; C7-N8-C9-O10 -5°; N8-C9-C11-C12 78°; C13-C14-S15-C16 59°; P2 on C4 equatorial; N8 on C7 equatorial; hydrogen bond N22-H···O10 2.22 Å	0.00
2	C1-P2-C4-C5 78°; C6-C7-N8-C9 -87°; C7-N8-C9-O10 -3°; N8-C9-C11-C12 -130°; C13-C14-S15-C16 -58°; P2 on C4 equatorial; N8 on C7 equatorial	0.77
3	C1-P2-C4-C5 -158°; C6-C7-N8-C9 -178°; C7-N8-C9-O10 3°; N8-C9-C11-C12 93°; C13-C14-S15-C16 66°; P2 on C4 axial; N8 on C7 axial	5.61
4	C1-P2-C4-C5 -56°; C6-C7-N8-C9 -165°; C7-N8-C9-O10 10°; N8-C9-C11-C12 -148°; C13-C14-S15-C16 64°; P2 on C4 equatorial; N8 on C7 equatorial	9.64
5	C1-P2-C4-C5 -166°; C6-C7-N8-C9 -73°; C7-N8-C9-O10 13°; N8-C9-C11-C12 -158°; C13-C14-S15-C16 168°; P2 on C4 equatorial; N8 on C7 equatorial	13.37